# Computed electron affinities of radicals (isolated molecules, 298.15 K, from a machine-learned potential, ±2 kJ/mol)

radical: anion; electron affinity (kJ/mol)
Nc1cccc(NC(=O)[CH]O)c1: Nc1cccc(NC(=O)[CH-]O)c1; 132.4
[NH]c1cccc(NC(=O)CO)c1: [NH-]c1cccc(NC(=O)CO)c1; 205.5
O=C([CH]Br)Nc1ccccc1: O=C([CH-]Br)Nc1ccccc1; 208.9
O=C([CH]Br)Nc1cccc(Cc2ccccc2)c1: O=C([CH-]Br)Nc1cccc(Cc2ccccc2)c1; 214.3
O=C([CH]Br)Nc1cccc(CO)c1: O=C([CH-]Br)Nc1cccc(CO)c1; 220.0
O=C([CH]Br)Nc1cccc(S)c1: O=C([CH-]Br)Nc1cccc(S)c1; 222.1
O=C([CH]Br)Nc1cccc(F)c1: O=C([CH-]Br)Nc1cccc(F)c1; 223.0
[O]Cc1cccc(NC(=O)CBr)c1: O=C(CBr)Nc1cccc(C[O-])c1; 230.7
O=C([CH]Br)Nc1cccc(C(F)(F)F)c1: O=C([CH-]Br)Nc1cccc(C(F)(F)F)c1; 233.8
O=C([CH]Br)Nc1cccc([N+](=O)[O-])c1: O=C([CH-]Br)Nc1cccc([N+](=O)[O-])c1; 244.9
O=C(CBr)Nc1cccc([S])c1: O=C(CBr)Nc1cccc([S-])c1; 251.9
Nc1cccc(NC(=O)C[O])c1: Nc1cccc(NC(=O)C[O-])c1; 279.8
O=C(CBr)[N]c1ccccc1: O=C(CBr)[N-]c1ccccc1; 285.2
Nc1cccc([N]C(=O)CO)c1: Nc1cccc([N-]C(=O)CO)c1; 287.2
O=C(CBr)[N]c1cccc(Cc2ccccc2)c1: O=C(CBr)[N-]c1cccc(Cc2ccccc2)c1; 300.9
O=C(CBr)[N]c1cccc(CO)c1: O=C(CBr)[N-]c1cccc(CO)c1; 301.3
O=C(CBr)[N]c1cccc(S)c1: O=C(CBr)[N-]c1cccc(S)c1; 313.7
O=C(CBr)[N]c1cccc(F)c1: O=C(CBr)[N-]c1cccc(F)c1; 315.6
O=C(CBr)[N]c1cccc(C(F)(F)F)c1: O=C(CBr)[N-]c1cccc(C(F)(F)F)c1; 323.5
O=C(CBr)[N]c1cccc([N+](=O)[O-])c1: O=C(CBr)[N-]c1cccc([N+](=O)[O-])c1; 340.3